Conformers, computed (isolated molecules, atoms numbered as in the SMILES, hydrogens last, ±0.004 eV):

C[C@]1(F)CNC[C@H]1CNC(=O)c1ncnc2ccc3c(c12)NC3:

conformer,shape,energy above the lowest (eV)
1,C6-C7-C8-N9 175°; C7-C8-N9-C10 78°; C8-N9-C10-O11 3°; N9-C10-C12-N13 -14°; hydrogen bond N22-H···O11 2.16 Å,0.000
2,C6-C7-C8-N9 46°; C7-C8-N9-C10 -112°; C8-N9-C10-O11 0°; N9-C10-C12-N13 11°; hydrogen bond N22-H···O11 2.14 Å,0.002
3,C6-C7-C8-N9 -67°; C7-C8-N9-C10 -77°; C8-N9-C10-O11 -4°; N9-C10-C12-N13 -17°; hydrogen bond N22-H···O11 2.16 Å,0.060
4,C6-C7-C8-N9 -57°; C7-C8-N9-C10 96°; C8-N9-C10-O11 -2°; N9-C10-C12-N13 12°; hydrogen bond N22-H···O11 2.16 Å,0.071
5,C6-C7-C8-N9 -160°; C7-C8-N9-C10 -113°; C8-N9-C10-O11 -1°; N9-C10-C12-N13 -15°; hydrogen bond N22-H···O11 2.15 Å,0.101

C[C@]1(N(CC(=O)O)c2c(C(F)F)cnnc2S)CCOC[C@H](F)C1:

conformer,shape,energy above the lowest (eV)
1,C1-C2-N3-C4 36°; C2-N3-C4-C5 144°; N3-C4-C5-O6 -11°; C4-C5-O7-H30 179°; C2-N3-C8-C9 -94°,0.000
2,C1-C2-N3-C4 50°; C2-N3-C4-C5 -92°; N3-C4-C5-O6 149°; C4-C5-O7-H30 -175°; C2-N3-C8-C9 86°,0.014
3,C1-C2-N3-C4 -61°; C2-N3-C4-C5 -103°; N3-C4-C5-O6 3°; C4-C5-O7-H30 179°; C2-N3-C8-C9 -87°,0.068
4,C1-C2-N3-C4 -57°; C2-N3-C4-C5 -101°; N3-C4-C5-O6 2°; C4-C5-O7-H30 180°; C2-N3-C8-C9 96°,0.073
5,C1-C2-N3-C4 -168°; C2-N3-C4-C5 -91°; N3-C4-C5-O6 -9°; C4-C5-O7-H30 177°; C2-N3-C8-C9 -87°,0.152

C[C@]1(N(CC(=O)O)c2c(C(F)F)cnnc2S)CCOC[C@@H](F)C1:

conformer,shape,energy above the lowest (eV)
1,C1-C2-N3-C4 164°; C2-N3-C4-C5 99°; N3-C4-C5-O6 5°; C4-C5-O7-H30 -179°; C2-N3-C8-C9 -84°,0.000
2,C1-C2-N3-C4 -164°; C2-N3-C4-C5 -145°; N3-C4-C5-O6 14°; C4-C5-O7-H30 -178°; C2-N3-C8-C9 91°,0.057
3,C1-C2-N3-C4 -82°; C2-N3-C4-C5 137°; N3-C4-C5-O6 -9°; C4-C5-O7-H30 179°; C2-N3-C8-C9 -96°,0.067
4,C1-C2-N3-C4 -57°; C2-N3-C4-C5 98°; N3-C4-C5-O6 3°; C4-C5-O7-H30 -178°; C2-N3-C8-C9 -84°,0.138
5,C1-C2-N3-C4 -169°; C2-N3-C4-C5 -95°; N3-C4-C5-O6 -3°; C4-C5-O7-H30 -1°; C2-N3-C8-C9 81°,0.284